**Computed enthalpies of homolysis (gas phase, 298.15 K, some bonds left out, ±2 kJ/mol)**

**CCOC1(C#CSC)CC2CCCCC2CN1[Si](C)(C)C**

{"bond": "C-C", "radicals_formed": "[CH3] + [CH2]OC1(C#CSC)CC2CCCCC2CN1[Si](C)(C)C", "enthalpy_of_homolysis_kj_per_mol": 379.6}
{"bond": "C-O", "radicals_formed": "[CH2]C + CSC#CC1([O])CC2CCCCC2CN1[Si](C)(C)C", "enthalpy_of_homolysis_kj_per_mol": 359.7}
{"bond": "C-O", "radicals_formed": "CC[O] + CSC#C[C]1CC2CCCCC2CN1[Si](C)(C)C", "enthalpy_of_homolysis_kj_per_mol": 291.0}
{"bond": "C-C", "radicals_formed": "CCO[C]1CC2CCCCC2CN1[Si](C)(C)C + [C]#CSC", "enthalpy_of_homolysis_kj_per_mol": 435.1}
{"bond": "C-S", "radicals_formed": "[C]#CC1(OCC)CC2CCCCC2CN1[Si](C)(C)C + C[S]", "enthalpy_of_homolysis_kj_per_mol": 453.1}
{"bond": "C-S", "radicals_formed": "CCOC1(C#C[S])CC2CCCCC2CN1[Si](C)(C)C + [CH3]", "enthalpy_of_homolysis_kj_per_mol": 266.1}
{"bond": "N-Si", "radicals_formed": "CCOC1(C#CSC)CC2CCCCC2C[N]1 + C[Si](C)C", "enthalpy_of_homolysis_kj_per_mol": 417.2}
{"bond": "C-Si", "radicals_formed": "CCOC1(C#CSC)CC2CCCCC2CN1[Si](C)C + [CH3]", "enthalpy_of_homolysis_kj_per_mol": 382.4}
{"bond": "C-H", "radicals_formed": "C[CH]OC1(C#CSC)CC2CCCCC2CN1[Si](C)(C)C + [H]", "enthalpy_of_homolysis_kj_per_mol": 401.3}
{"bond": "C-H", "radicals_formed": "[CH2]SC#CC1(OCC)CC2CCCCC2CN1[Si](C)(C)C + [H]", "enthalpy_of_homolysis_kj_per_mol": 400.7}
{"bond": "C-H", "radicals_formed": "CCOC1(C#CSC)[CH]C2CCCCC2CN1[Si](C)(C)C + [H]", "enthalpy_of_homolysis_kj_per_mol": 426.1}
{"bond": "C-H", "radicals_formed": "CCOC1(C#CSC)C[C]2CCCCC2CN1[Si](C)(C)C + [H]", "enthalpy_of_homolysis_kj_per_mol": 410.3}
{"bond": "C-H", "radicals_formed": "CCOC1(C#CSC)CC2[CH]CCCC2CN1[Si](C)(C)C + [H]", "enthalpy_of_homolysis_kj_per_mol": 416.3}
{"bond": "C-H", "radicals_formed": "CCOC1(C#CSC)CC2C[CH]CCC2CN1[Si](C)(C)C + [H]", "enthalpy_of_homolysis_kj_per_mol": 413.9}
{"bond": "C-H", "radicals_formed": "CCOC1(C#CSC)CC2CC[CH]CC2CN1[Si](C)(C)C + [H]", "enthalpy_of_homolysis_kj_per_mol": 413.7}
{"bond": "C-H", "radicals_formed": "CCOC1(C#CSC)CC2CCC[CH]C2CN1[Si](C)(C)C + [H]", "enthalpy_of_homolysis_kj_per_mol": 415.7}
{"bond": "C-H", "radicals_formed": "CCOC1(C#CSC)CC2CCCC[C]2CN1[Si](C)(C)C + [H]", "enthalpy_of_homolysis_kj_per_mol": 413.2}
{"bond": "C-H", "radicals_formed": "CCOC1(C#CSC)CC2CCCCC2[CH]N1[Si](C)(C)C + [H]", "enthalpy_of_homolysis_kj_per_mol": 392.0}
{"bond": "C-H", "radicals_formed": "[CH2][Si](C)(C)N1CC2CCCCC2CC1(C#CSC)OCC + [H]", "enthalpy_of_homolysis_kj_per_mol": 420.0}

**CC(=O)ON1CCC([N+](=O)[O-])CC1=O**

{"bond": "C-C", "radicals_formed": "[CH3] + O=[C]ON1CCC([N+](=O)[O-])CC1=O", "enthalpy_of_homolysis_kj_per_mol": 402.2}
{"bond": "C-O", "radicals_formed": "C[C]=O + [O]N1CCC([N+](=O)[O-])CC1=O", "enthalpy_of_homolysis_kj_per_mol": 305.3}
{"bond": "N-O", "radicals_formed": "CC([O])=O + O=C1CC([N+](=O)[O-])CC[N]1", "enthalpy_of_homolysis_kj_per_mol": 255.9}
{"bond": "C-H", "radicals_formed": "[CH2]C(=O)ON1CCC([N+](=O)[O-])CC1=O + [H]", "enthalpy_of_homolysis_kj_per_mol": 414.7}
{"bond": "C-H", "radicals_formed": "CC(=O)ON1[CH]CC([N+](=O)[O-])CC1=O + [H]", "enthalpy_of_homolysis_kj_per_mol": 392.0}
{"bond": "C-H", "radicals_formed": "CC(=O)ON1C[CH]C([N+](=O)[O-])CC1=O + [H]", "enthalpy_of_homolysis_kj_per_mol": 425.6}
{"bond": "C-H", "radicals_formed": "CC(=O)ON1CC[C]([N+](=O)[O-])CC1=O + [H]", "enthalpy_of_homolysis_kj_per_mol": 393.4}
{"bond": "C-H", "radicals_formed": "CC(=O)ON1CCC([N+](=O)[O-])[CH]C1=O + [H]", "enthalpy_of_homolysis_kj_per_mol": 408.7}
{"bond": "C-N", "radicals_formed": "CC(=O)ON1CC[CH]CC1=O + O=[N+][O-]", "enthalpy_of_homolysis_kj_per_mol": 252.5}

**NCc1cccc(N)c1SCC(N)=O**

{"bond": "C-N", "radicals_formed": "[NH2] + [CH2]c1cccc(N)c1SCC(N)=O", "enthalpy_of_homolysis_kj_per_mol": 307.3}
{"bond": "C-C", "radicals_formed": "[CH2]N + NC(=O)CSc1[c]cccc1N", "enthalpy_of_homolysis_kj_per_mol": 403.2}
{"bond": "C-N", "radicals_formed": "NCc1ccc[c]c1SCC(N)=O + [NH2]", "enthalpy_of_homolysis_kj_per_mol": 436.8}
{"bond": "C-S", "radicals_formed": "NCc1[c]c(N)ccc1 + NC(=O)C[S]", "enthalpy_of_homolysis_kj_per_mol": 379.2}
{"bond": "C-S", "radicals_formed": "NCc1cccc(N)c1[S] + [CH2]C(N)=O", "enthalpy_of_homolysis_kj_per_mol": 250.0}
{"bond": "C-C", "radicals_formed": "[CH2]Sc1c(N)cccc1CN + N[C]=O", "enthalpy_of_homolysis_kj_per_mol": 342.1}
{"bond": "C-N", "radicals_formed": "NCc1cccc(N)c1SC[C]=O + [NH2]", "enthalpy_of_homolysis_kj_per_mol": 419.3}
{"bond": "N-H", "radicals_formed": "[NH]Cc1cccc(N)c1SCC(N)=O + [H]", "enthalpy_of_homolysis_kj_per_mol": 419.5}
{"bond": "C-H", "radicals_formed": "N[CH]c1cccc(N)c1SCC(N)=O + [H]", "enthalpy_of_homolysis_kj_per_mol": 335.0}
{"bond": "C-H", "radicals_formed": "NCc1[c]ccc(N)c1SCC(N)=O + [H]", "enthalpy_of_homolysis_kj_per_mol": 463.7}
{"bond": "C-H", "radicals_formed": "NCc1c[c]cc(N)c1SCC(N)=O + [H]", "enthalpy_of_homolysis_kj_per_mol": 470.7}
{"bond": "C-H", "radicals_formed": "NCc1cc[c]c(N)c1SCC(N)=O + [H]", "enthalpy_of_homolysis_kj_per_mol": 472.9}
{"bond": "N-H", "radicals_formed": "[NH]c1cccc(CN)c1SCC(N)=O + [H]", "enthalpy_of_homolysis_kj_per_mol": 384.8}
{"bond": "C-H", "radicals_formed": "NCc1cccc(N)c1S[CH]C(N)=O + [H]", "enthalpy_of_homolysis_kj_per_mol": 379.6}
{"bond": "N-H", "radicals_formed": "[NH]C(=O)CSc1c(N)cccc1CN + [H]", "enthalpy_of_homolysis_kj_per_mol": 468.0}

**OC(Cc1ccccc1)CC(F)(F)F**

{"bond": "C-O", "radicals_formed": "[OH] + FC(F)(F)C[CH]Cc1ccccc1", "enthalpy_of_homolysis_kj_per_mol": 400.4}
{"bond": "C-C", "radicals_formed": "O[CH]CC(F)(F)F + [CH2]c1ccccc1", "enthalpy_of_homolysis_kj_per_mol": 315.9}
{"bond": "C-C", "radicals_formed": "[CH2]C(O)CC(F)(F)F + [c]1ccccc1", "enthalpy_of_homolysis_kj_per_mol": 439.5}
{"bond": "C-C", "radicals_formed": "O[CH]Cc1ccccc1 + [CH2]C(F)(F)F", "enthalpy_of_homolysis_kj_per_mol": 374.5}
{"bond": "C-C", "radicals_formed": "[CH2]C(O)Cc1ccccc1 + F[C](F)F", "enthalpy_of_homolysis_kj_per_mol": 423.6}
{"bond": "C-F", "radicals_formed": "OC(C[C](F)F)Cc1ccccc1 + [F]", "enthalpy_of_homolysis_kj_per_mol": 530.8}
{"bond": "O-H", "radicals_formed": "[O]C(Cc1ccccc1)CC(F)(F)F + [H]", "enthalpy_of_homolysis_kj_per_mol": 451.4}
{"bond": "C-H", "radicals_formed": "O[C](Cc1ccccc1)CC(F)(F)F + [H]", "enthalpy_of_homolysis_kj_per_mol": 393.9}
{"bond": "C-H", "radicals_formed": "OC([CH]c1ccccc1)CC(F)(F)F + [H]", "enthalpy_of_homolysis_kj_per_mol": 382.9}
{"bond": "C-H", "radicals_formed": "OC(Cc1[c]cccc1)CC(F)(F)F + [H]", "enthalpy_of_homolysis_kj_per_mol": 471.0}
{"bond": "C-H", "radicals_formed": "OC(Cc1c[c]ccc1)CC(F)(F)F + [H]", "enthalpy_of_homolysis_kj_per_mol": 471.6}
{"bond": "C-H", "radicals_formed": "OC(Cc1cc[c]cc1)CC(F)(F)F + [H]", "enthalpy_of_homolysis_kj_per_mol": 473.0}
{"bond": "C-H", "radicals_formed": "OC([CH]C(F)(F)F)Cc1ccccc1 + [H]", "enthalpy_of_homolysis_kj_per_mol": 429.3}

**C=Cc1c[nH]c(N(C)C)n1**

{"bond": "C-C", "radicals_formed": "[CH]=C + CN(C)c1n[c]c[nH]1", "enthalpy_of_homolysis_kj_per_mol": 516.4}
{"bond": "C-N", "radicals_formed": "C=Cc1c[nH][c]n1 + C[N]C", "enthalpy_of_homolysis_kj_per_mol": 428.3}
{"bond": "C-N", "radicals_formed": "C=Cc1c[nH]c([N]C)n1 + [CH3]", "enthalpy_of_homolysis_kj_per_mol": 272.2}
{"bond": "C-H", "radicals_formed": "[CH]=Cc1c[nH]c(N(C)C)n1 + [H]", "enthalpy_of_homolysis_kj_per_mol": 470.9}
{"bond": "C-H", "radicals_formed": "C=[C]c1c[nH]c(N(C)C)n1 + [H]", "enthalpy_of_homolysis_kj_per_mol": 444.9}
{"bond": "C-H", "radicals_formed": "C=Cc1[c][nH]c(N(C)C)n1 + [H]", "enthalpy_of_homolysis_kj_per_mol": 482.3}
{"bond": "N-H", "radicals_formed": "C=CC1=C[N]C(N(C)C)=N1 + [H]", "enthalpy_of_homolysis_kj_per_mol": 311.1}
{"bond": "C-H", "radicals_formed": "[CH2]N(C)c1nc(C=C)c[nH]1 + [H]", "enthalpy_of_homolysis_kj_per_mol": 380.5}